# Bonds broken and formed, computed (gas phase, 298.15 K, bond dissociation enthalpies in kJ/mol, ±2 kJ/mol)

N#Cc1ncc[nH]1 + N → N#Cc1nc(N)c[nH]1 + [H][H]: ΔH 48.9 kJ/mol
  broken: C-H in N#Cc1ncc[nH]1 494.9, N-H in N 448.6
  formed: C-N in N#Cc1nc(N)c[nH]1 459.2, H-H in [H][H] 435.4

ClCCc1ccccc1 + OO → Oc1ccccc1 + OCCCl: ΔH -224.0 kJ/mol
  broken: C-C in ClCCc1ccccc1 429.3, O-O in OO 209.5
  formed: C-O in Oc1ccccc1 465.9, C-O in OCCCl 396.9

COc1ccncc1[N+](=O)[O-] + N → CN + O=[N+]([O-])c1cnccc1O: ΔH -33.6 kJ/mol
  broken: C-O in COc1ccncc1[N+](=O)[O-] 310.0, N-H in N 448.6
  formed: C-N in CN 352.4, O-H in O=[N+]([O-])c1cnccc1O 439.8